Heats of reaction, computed (gas phase, 298.15 K, ±0.03 eV)

| reaction | type | reaction enthalpy (eV) | Gibbs energy of reaction (eV) |
| --- | --- | --- | --- |
| C#Cc1cnc(O)nc1 + O[N+](=O)[O-] (nitric acid) ⇌ C#Cc1cnc(O)nc1[N+](=O)[O-] + O (water) | nitration of the aromatic ring with nitric acid | -0.982 | -0.939 |